**Calculated conformers (gas phase, atoms numbered as in the SMILES, hydrogens last, ±0.4 kJ/mol)**

CSc1c(CCc2cc[nH]c2)ccc2ocnc12:

conformer,shape,energy above the lowest (kJ/mol)
1,C1-S2-C3-C4 134°; C3-C4-C5-C6 80°; C4-C5-C6-C7 61°; C5-C6-C7-C8 71°,0.0
2,C1-S2-C3-C4 124°; C3-C4-C5-C6 -106°; C4-C5-C6-C7 63°; C5-C6-C7-C8 81°,1.5
3,C1-S2-C3-C4 131°; C3-C4-C5-C6 95°; C4-C5-C6-C7 -66°; C5-C6-C7-C8 -91°,1.7

SCCCCCCc1ccccc1:

conformer,shape,energy above the lowest (kJ/mol)
1,H14-S1-C2-C3 -75°; S1-C2-C3-C4 60°; C2-C3-C4-C5 56°; C3-C4-C5-C6 177°; C4-C5-C6-C7 174°,0.0
2,H14-S1-C2-C3 -72°; S1-C2-C3-C4 67°; C2-C3-C4-C5 177°; C3-C4-C5-C6 179°; C4-C5-C6-C7 -179°,0.5
3,H14-S1-C2-C3 61°; S1-C2-C3-C4 179°; C2-C3-C4-C5 180°; C3-C4-C5-C6 -174°; C4-C5-C6-C7 -64°,1.3
4,H14-S1-C2-C3 -179°; S1-C2-C3-C4 67°; C2-C3-C4-C5 68°; C3-C4-C5-C6 176°; C4-C5-C6-C7 67°,1.9
5,H14-S1-C2-C3 -63°; S1-C2-C3-C4 -176°; C2-C3-C4-C5 -67°; C3-C4-C5-C6 -176°; C4-C5-C6-C7 179°,2.2

CNCN(c1cnsn1)[C@@]1(Cl)[C@@H](Br)[C@@]1(F)CO:

conformer,shape,energy above the lowest (kJ/mol)
1,C1-N2-C3-N4 -179°; N2-C3-N4-C5 76°; C3-N4-C5-C6 -17°; C3-N4-C10-Cl11 -72°; C12-C14-C16-O17 171°; hydrogen bond O17-H···N9 2.00 Å,0.0
2,C1-N2-C3-N4 56°; N2-C3-N4-C5 -111°; C3-N4-C5-C6 -146°; C3-N4-C10-Cl11 70°; C12-C14-C16-O17 165°; hydrogen bond N2-H···O17 2.06 Å,1.9
3,C1-N2-C3-N4 -177°; N2-C3-N4-C5 77°; C3-N4-C5-C6 -23°; C3-N4-C10-Cl11 -72°; C12-C14-C16-O17 -75°,4.3
4,C1-N2-C3-N4 57°; N2-C3-N4-C5 68°; C3-N4-C5-C6 151°; C3-N4-C10-Cl11 -72°; C12-C14-C16-O17 -79°; hydrogen bond N2-H···N9 2.27 Å,6.7
5,C1-N2-C3-N4 -71°; N2-C3-N4-C5 -67°; C3-N4-C5-C6 38°; C3-N4-C10-Cl11 67°; C12-C14-C16-O17 162°,9.7